Conformers, computed (isolated molecules, atoms numbered as in the SMILES, hydrogens last, ±0.1 kcal/mol)

CC(=O)O/C=C\CC(C)C:

| conformer | shape | ΔE (kcal/mol) |
| --- | --- | --- |
| 1 | C1-C2-O4-C5 -180°; C2-O4-C5-C6 180°; C5-C6-C7-C8 115°; C6-C7-C8-C9 -64° | 0.00 |
| 2 | C1-C2-O4-C5 179°; C2-O4-C5-C6 180°; C5-C6-C7-C8 -96°; C6-C7-C8-C9 -60° | 0.50 |
| 3 | C1-C2-O4-C5 179°; C2-O4-C5-C6 176°; C5-C6-C7-C8 -101°; C6-C7-C8-C9 66° | 0.50 |
| 4 | C1-C2-O4-C5 179°; C2-O4-C5-C6 -180°; C5-C6-C7-C8 -107°; C6-C7-C8-C9 -61° | 0.51 |

c1nnoc1S[C@@H]1OC[C@@H]2COCC[C@H]2[C@H]1OC[C@@H]1CCNC1:

| conformer | shape | ΔE (kcal/mol) |
| --- | --- | --- |
| 1 | O4-C5-S6-C7 -161°; C5-S6-C7-O8 -70°; C15-C16-O17-C18 -172°; C16-O17-C18-C19 -155°; O17-C18-C19-C20 171° | 0.00 |
| 2 | O4-C5-S6-C7 -35°; C5-S6-C7-O8 -69°; C15-C16-O17-C18 -107°; C16-O17-C18-C19 -172°; O17-C18-C19-C20 55° | 0.94 |
| 3 | O4-C5-S6-C7 -40°; C5-S6-C7-O8 -68°; C15-C16-O17-C18 -109°; C16-O17-C18-C19 -178°; O17-C18-C19-C20 176° | 1.00 |
| 4 | O4-C5-S6-C7 -46°; C5-S6-C7-O8 -70°; C15-C16-O17-C18 -172°; C16-O17-C18-C19 163°; O17-C18-C19-C20 52° | 1.06 |
| 5 | O4-C5-S6-C7 140°; C5-S6-C7-O8 68°; C15-C16-O17-C18 -165°; C16-O17-C18-C19 173°; O17-C18-C19-C20 -179° | 1.27 |

c1nnoc1S[C@@H]1OC[C@H]2COCC[C@@H]2[C@@H]1OC[C@H]1CCNC1:

| conformer | shape | ΔE (kcal/mol) |
| --- | --- | --- |
| 1 | O4-C5-S6-C7 26°; C5-S6-C7-O8 -172°; C15-C16-O17-C18 123°; C16-O17-C18-C19 176°; O17-C18-C19-C20 -63°; S6 on C7 equatorial; C11 on C10 equatorial; C14 on C15 equatorial; O17 on C16 axial; C9 on C10 equatorial; C16 on C15 equatorial | 0.00 |
| 2 | O4-C5-S6-C7 130°; C5-S6-C7-O8 54°; C15-C16-O17-C18 120°; C16-O17-C18-C19 -178°; O17-C18-C19-C20 72°; S6 on C7 equatorial; C11 on C10 equatorial; C14 on C15 equatorial; O17 on C16 axial; C9 on C10 equatorial; C16 on C15 equatorial | 0.38 |
| 3 | O4-C5-S6-C7 25°; C5-S6-C7-O8 -171°; C15-C16-O17-C18 125°; C16-O17-C18-C19 175°; O17-C18-C19-C20 67°; S6 on C7 equatorial; C11 on C10 equatorial; C14 on C15 equatorial; O17 on C16 axial; C9 on C10 equatorial; C16 on C15 equatorial | 1.52 |
| 4 | O4-C5-S6-C7 22°; C5-S6-C7-O8 -171°; C15-C16-O17-C18 128°; C16-O17-C18-C19 173°; O17-C18-C19-C20 61°; S6 on C7 equatorial; C11 on C10 equatorial; C14 on C15 equatorial; O17 on C16 axial; C9 on C10 equatorial; C16 on C15 equatorial | 1.57 |
| 5 | O4-C5-S6-C7 -174°; C5-S6-C7-O8 -162°; C15-C16-O17-C18 128°; C16-O17-C18-C19 177°; O17-C18-C19-C20 68°; S6 on C7 equatorial; C11 on C10 equatorial; C14 on C15 equatorial; O17 on C16 axial; C9 on C10 equatorial; C16 on C15 equatorial | 2.66 |

C1CC[C@@H]2CSS[C@@H]2CC1:

| conformer | shape | ΔE (kcal/mol) |
| --- | --- | --- |
| 1 | differs in other angles | 0.00 |
| 2 | differs in other angles | 2.27 |
| 3 | differs in other angles | 2.31 |
| 4 | differs in other angles | 3.02 |
| 5 | differs in other angles | 4.43 |